**Reaction enthalpies from bond strengths, calculated (gas phase, 298.15 K, bond dissociation enthalpies in kcal/mol, machine-learned potential, ±0.6 kcal/mol)**

O=C(O)C(=O)C(F)(F)F + hydrogen peroxide (OO) -> O=C(O)O + O=C(O)C(F)(F)F
Broken: C-C in O=C(O)C(=O)C(F)(F)F 78.0, O-O in hydrogen peroxide (OO) 50.1
Formed: C-O in O=C(O)O 111.2, C-O in O=C(O)C(F)(F)F 109.4
ΔH = 128.1 - 220.6 = -92.5 kcal/mol

CP(C)C1=CC(c2ccc(Cl)cc2)C1 + ammonia (N) -> Nc1ccc(Cl)cc1 + CP(C)C1=CCC1
Broken: C-C in CP(C)C1=CC(c2ccc(Cl)cc2)C1 94.0, N-H in ammonia (N) 107.2
Formed: C-N in Nc1ccc(Cl)cc1 104.5, C-H in CP(C)C1=CCC1 89.2
ΔH = 201.2 - 193.7 = 7.5 kcal/mol

OB(O)C1CCC2SCCC2N1 + chlorine (ClCl) -> OB(O)C1CC(Cl)C2SCCC2N1 + hydrogen chloride (Cl)
Broken: C-H in OB(O)C1CCC2SCCC2N1 98.5, Cl-Cl in chlorine (ClCl) 57.8
Formed: C-Cl in OB(O)C1CC(Cl)C2SCCC2N1 81.8, H-Cl in hydrogen chloride (Cl) 103.0
ΔH = 156.3 - 184.8 = -28.5 kcal/mol

Oc1ccc2c(C(F)(F)F)c[nH]c2c1 + methane (C) -> methanol (CO) + FC(F)(F)c1c[nH]c2ccccc12
Broken: O-C in Oc1ccc2c(C(F)(F)F)c[nH]c2c1 111.3, C-H in methane (C) 104.7
Formed: O-C in methanol (CO) 91.8, C-H in FC(F)(F)c1c[nH]c2ccccc12 113.1
ΔH = 216.0 - 204.9 = 11.1 kcal/mol

CN(C)c1ccccc1-c1ccccc1 + chlorine (ClCl) -> chlorobenzene (Clc1ccccc1) + CN(C)c1ccccc1Cl
Broken: C-C in CN(C)c1ccccc1-c1ccccc1 114.7, Cl-Cl in chlorine (ClCl) 57.8
Formed: C-Cl in chlorobenzene (Clc1ccccc1) 96.9, C-Cl in CN(C)c1ccccc1Cl 93.6
ΔH = 172.5 - 190.5 = -18.0 kcal/mol

O=C(CCl)OCC1CC1 + water (O) -> OCCl + O=COCC1CC1
Broken: C-C in O=C(CCl)OCC1CC1 87.3, O-H in water (O) 118.6
Formed: C-O in OCCl 94.6, C-H in O=COCC1CC1 98.7
ΔH = 205.9 - 193.3 = 12.6 kcal/mol

CN(C)c1ccc(OS(=O)(=O)O)cc1 + chlorine (ClCl) -> CN(CCl)c1ccc(OS(=O)(=O)O)cc1 + hydrogen chloride (Cl)
Broken: C-H in CN(C)c1ccc(OS(=O)(=O)O)cc1 90.5, Cl-Cl in chlorine (ClCl) 57.8
Formed: C-Cl in CN(CCl)c1ccc(OS(=O)(=O)O)cc1 77.8, H-Cl in hydrogen chloride (Cl) 103.0
ΔH = 148.3 - 180.8 = -32.5 kcal/mol